Computed tautomers (gas phase, 298.15 K, ±2 kJ/mol):

tautomer A,tautomer B,ΔH (A to B) (kJ/mol),ΔG (A to B) (kJ/mol)
C=C(O)c1ccc(SC)cc1,CSc1ccc(C(C)=O)cc1,-53.3,-54.8
CSc1ccc(C(=N)O)cc1,CSc1ccc(C(N)=O)cc1,-47.3,-48.2
CSc1ccc(N=C(C)O)cc1,CSc1ccc(NC(C)=O)cc1,-40.5,-42.4
C=C(O)Nc1ccc(SC)cc1,CSc1ccc(NC(C)=O)cc1,-100.2,-103.1